Computed tautomeric equilibria (gas phase, 298.15 K, ±0.6 kcal/mol):

tautomer A: tautomer B; ΔH (A to B) (kcal/mol); ΔG (A to B) (kcal/mol); B at equilibrium (%)
CC(O)=CC(CC=O)COC(F)(F)F: CC(=O)CC(CC=O)COC(F)(F)F; -12.0; -12.0; >99
CC(=O)CC(C=CO)COC(F)(F)F: CC(=O)CC(CC=O)COC(F)(F)F; -8.8; -9.0; >99
C=C(O)CC(C=CO)COC(F)(F)F: CC(=O)CC(CC=O)COC(F)(F)F; -21.8; -22.2; >99
CC(O)=CC(C=CO)COC(F)(F)F: CC(=O)CC(CC=O)COC(F)(F)F; -21.5; -22.0; >99
CC(O)=CC(CC=O)c1ccc(C(F)(F)F)cc1: CC(=O)CC(CC=O)c1ccc(C(F)(F)F)cc1; -7.8; -8.9; >99
C=C(O)CC(C=CO)c1ccc(C(F)(F)F)cc1: CC(=O)CC(CC=O)c1ccc(C(F)(F)F)cc1; -19.8; -20.6; >99
C=C(O)CC(CC=O)c1ccc(C(F)(F)F)cc1: CC(=O)CC(CC=O)c1ccc(C(F)(F)F)cc1; -11.8; -12.3; >99
CC(=O)CC(C=CO)c1ccc(C(F)(F)F)cc1: CC(=O)CC(CC=O)c1ccc(C(F)(F)F)cc1; -5.1; -5.7; >99
C=C(O)CC(N)C=CO: CC(=O)CC(N)CC=O; -18.7; -19.5; >99
CC(O)=CC(N)C=CO: CC(=O)CC(N)CC=O; -15.7; -16.4; >99
CC(O)=CC(N)CC=O: CC(=O)CC(N)CC=O; -7.6; -8.3; >99
CC(=O)CC(N)C=CO: CC(=O)CC(N)CC=O; -3.6; -4.1; >99